Reaction enthalpies from bond strengths, computed (isolated molecules, 298.15 K, bond dissociation enthalpies in kJ/mol, ±2 kJ/mol)

CCNC(=O)CCl + ClCl -> O=C(CCl)NCCCl + Cl; broken C-H in CCNC(=O)CCl 428.1, Cl-Cl in ClCl 242.0; formed C-Cl in O=C(CCl)NCCCl 359.3, H-Cl in Cl 431.1; ΔH 670.1 - 790.4 = -120.3 kJ/mol

CC(C)c1ccc(F)s1 + N -> CC(C)N + Fc1cccs1; broken C-C in CC(C)c1ccc(F)s1 446.4, N-H in N 448.6; formed C-N in CC(C)N 359.6, C-H in Fc1cccs1 493.6; ΔH 895.0 - 853.2 = 41.8 kJ/mol